Geometry, computed (isolated molecules, Å, at the energy minimum)

40
C12H20N6O2
H 0.312 -0.300 3.967
C -0.704 0.280 2.159
N -2.998 -0.485 1.750
O 1.570 0.938 2.916
C -0.175 -0.694 1.094
C 0.619 0.816 -2.384
H -0.125 1.409 3.888
C 0.362 0.966 -4.671
H 1.101 -0.801 -0.603
H -1.746 -1.197 3.315
H 0.097 2.550 -6.069
N 0.328 -0.498 -6.212
H -0.962 -1.771 -0.604
H -2.379 0.445 3.504
H 1.984 -1.072 3.022
H 2.782 -1.379 0.832
C -2.556 -1.507 0.813
C -1.304 -1.018 0.110
O 0.423 1.649 -3.546
H 3.130 0.319 0.585
H -3.870 -0.760 2.180
C 2.362 -0.170 2.530
C 0.904 1.252 -0.114
N 0.195 1.575 -5.853
H -0.233 0.139 -2.312
N 0.718 1.719 -1.284
N 0.177 0.624 -6.815
H 1.002 1.985 0.682
C 0.260 0.573 3.303
C 1.056 -0.191 0.302
H -0.960 1.220 1.661
H -2.336 -2.462 1.318
C -1.991 -0.267 2.774
C 2.406 -0.371 1.023
H 1.530 0.235 -2.540
H -3.348 -1.689 0.088
N 0.447 -0.329 -4.858
H 0.111 -1.628 1.595
H 3.370 0.008 2.905
H -1.558 -0.114 -0.451
SMILES: C(=N/COc1nnn[nH]1)/[C@H]1CCOC[C@@H]2CNCC[C@H]21

40
C12H20N6O2
C 0.001 -1.659 2.970
H -2.065 -0.386 -2.760
O -0.266 -2.413 1.804
O 3.755 1.230 -1.352
N 1.922 1.571 -2.827
H 2.190 -0.039 -0.946
H -1.321 1.143 0.559
C -2.154 -0.113 -1.710
H 0.858 -2.145 3.430
C -1.574 -2.231 1.294
H -0.097 0.500 -1.487
H -3.714 0.315 0.445
N 2.147 1.699 0.270
H -4.040 -1.383 0.747
C -3.304 -0.692 0.331
C 0.338 -0.177 2.677
H 0.622 2.268 1.434
N 2.975 2.790 -4.315
N 1.850 2.252 -4.011
N 3.827 2.465 -3.315
H 1.287 0.071 3.156
C -0.798 -0.194 -1.015
H -2.964 -1.925 -1.259
H 3.492 0.100 0.278
H -0.387 -1.201 -1.137
H -2.512 0.920 -1.678
H -0.412 0.487 3.112
H 1.039 -0.708 0.734
C -1.995 -0.775 1.133
H -1.576 -2.747 0.334
H -2.210 -0.377 2.129
C 2.846 0.644 -0.407
C 3.159 1.721 -2.425
H 4.779 2.781 -3.309
C 0.443 0.091 1.173
H -0.840 -1.735 3.667
C 1.110 1.420 0.949
H -2.300 -2.734 1.947
N -3.178 -0.950 -1.095
C -0.935 0.117 0.474
SMILES: C(=N/COc1nnn[nH]1)/[C@H]1CCOC[C@@H]2CNCC[C@@H]21

30
C10H16N4
H -0.960 1.451 -2.904
H 3.756 2.462 -2.346
C -0.770 -1.612 0.773
N 3.032 1.071 -3.791
H -0.615 -0.096 -3.713
H -1.536 1.409 -0.853
C 1.090 0.942 -3.058
C -0.963 -2.150 2.186
H -1.875 0.201 3.362
H -0.302 0.831 3.821
N 1.719 1.823 -2.225
H -1.261 -2.251 0.039
H -2.374 -0.191 0.872
C -0.811 0.183 3.105
H -2.033 -2.212 2.408
H 3.821 0.887 -4.384
C -1.119 0.403 -0.707
H -0.568 -3.164 2.257
H 0.292 -1.611 0.516
C -0.628 0.724 1.692
H 0.787 -1.249 3.046
H -1.029 1.737 1.614
N 1.850 0.459 -4.026
C -0.337 0.549 -2.883
H 0.439 0.785 1.457
H -0.457 -1.631 4.225
N -0.491 -0.187 -1.637
C -1.297 -0.189 0.656
C -0.294 -1.247 3.217
C 2.936 1.873 -2.719
SMILES: C(=N\Cc1nc[nH]n1)/C1CCCCC1

43
C15H25NO2
H 0.013 0.746 -2.910
C -0.446 0.999 -1.955
H 1.285 -4.880 -2.546
C -1.547 3.053 0.385
H -1.154 0.197 -1.712
H -0.802 0.419 1.952
C -1.193 2.321 -2.090
H -0.202 -2.998 -1.816
H 0.533 3.278 -0.079
C 0.815 -4.963 -0.332
H 1.299 -2.114 -1.478
C 0.388 2.968 2.047
H 2.559 -4.287 -1.467
H 2.002 0.111 1.200
O 0.637 1.001 -1.045
H -2.144 2.641 1.203
H 1.079 1.217 3.145
H -0.138 -5.434 -0.574
C 1.680 1.141 1.067
H 1.449 -3.165 0.738
H 0.787 3.977 2.133
H 2.419 1.652 0.448
H -2.784 1.730 -0.806
N -1.081 -1.999 1.126
H -1.762 2.261 -3.020
C 1.483 -4.384 -1.599
H -1.623 4.138 0.486
H -0.453 2.904 2.739
O -0.150 -1.062 0.665
H -1.336 -3.966 1.199
C -0.667 -3.181 0.867
C 0.766 -3.046 -1.316
C 0.596 -3.515 0.154
H 1.396 -5.632 0.300
H -1.634 0.333 0.399
H -0.470 3.131 -2.218
H -2.861 3.400 -1.283
C -0.082 2.687 0.606
C 0.348 1.234 0.324
C -2.170 2.622 -0.956
C -0.661 0.243 0.882
C 1.452 1.895 2.377
H 2.374 2.327 2.759
SMILES: C(=N/OC[C@]12CCC[C@@H]1CCCCO2)/C1CCC1

34
C12H17N3OS
H -4.450 1.396 -1.537
O 1.193 -0.944 0.687
H -1.822 -0.674 -4.195
C 3.043 0.290 0.856
C -3.560 0.768 -1.551
C 4.046 1.206 2.885
N 4.167 1.470 4.178
H -2.084 -1.731 -1.716
C -1.278 -1.139 -2.162
C 2.041 0.000 3.193
C -1.836 -0.181 -3.222
H 4.836 1.609 2.264
C -1.284 0.355 -0.067
H -0.319 -2.180 0.239
H 0.950 -2.091 -1.004
H -3.972 -0.464 -3.238
H -0.618 -1.855 -2.659
N 3.238 1.016 5.023
C -3.257 0.322 -2.979
H 1.507 -0.020 5.281
C -0.462 -0.453 -1.063
H -1.163 0.674 -3.302
C 2.220 0.312 4.540
H 0.253 0.219 -1.545
H -1.967 -0.303 0.480
C 0.339 -1.508 -0.314
H 1.194 -0.577 2.867
H 3.878 0.751 0.342
S -2.255 1.720 -0.739
H -3.767 -0.089 -0.907
H -3.447 1.153 -3.661
N 2.256 -0.329 0.053
C 2.999 0.468 2.308
H -0.619 0.811 0.667
SMILES: C(=N/OC[C@H]1CCCCSC1)/c1ccnnc1

37
C11H17N5O3S
H 0.281 -3.240 0.264
O 1.665 0.866 1.937
H -2.333 -2.202 -2.249
H -1.243 -1.218 0.423
H 1.782 3.661 3.493
H -2.553 1.892 -0.735
H 2.611 -2.042 0.701
S -3.440 -0.343 -1.206
H 1.832 -2.271 -1.430
C -0.462 2.438 1.247
C -2.016 -1.415 -1.561
C -1.033 -0.475 -2.265
H -2.695 1.567 -2.496
H 3.109 -0.476 2.552
N -1.543 4.160 1.913
C 0.919 -1.731 -1.149
O 1.273 -0.738 -0.194
H 0.403 -1.712 -3.207
N 2.233 1.835 2.742
H 1.156 -1.673 1.651
C 2.636 -0.132 1.632
C 1.894 -1.253 0.960
H 1.054 -0.184 -2.629
H -2.135 -2.706 0.154
C -1.419 -2.019 -0.296
N 0.233 3.053 2.237
N -0.484 4.143 2.627
C 0.387 -1.006 -2.374
H 3.388 0.290 0.966
C -0.108 -2.724 -0.614
C 1.472 2.850 2.855
H -0.265 -3.490 -1.379
N -1.562 3.113 1.037
O -1.074 0.741 -1.531
C -2.416 1.158 -1.522
H -0.139 1.557 0.721
H -1.409 -0.275 -3.276
SMILES: C(=N/OCCO[C@H]1CC[C@H]2SCO[C@H]2C1)/n1cnnn1